**Calculated enthalpies of homolysis (isolated molecules, 298.15 K, ±0.019 eV)**

C=COCC(=C)S(C)=O:

bond	radicals formed	enthalpy of homolysis (eV)
C-O	C=C[O] + [CH2]C(=C)S(C)=O	2.233
C-S	C=COCC(=C)[S]=O + [CH3]	2.234
C-S	C=[C]COC=C + C[S]=O	2.748
C-H	C=CO[CH]C(=C)S(C)=O + [H]	3.621
C-C	[CH2]OC=C + C=[C]S(C)=O	4.216
C-O	[CH]=C + C=C(C[O])S(C)=O	4.391
C-H	[CH2]S(=O)C(=C)COC=C + [H]	4.427
C-H	C=[C]OCC(=C)S(C)=O + [H]	4.767
C-H	[CH]=C(COC=C)S(C)=O + [H]	4.811
C-H	[CH]=COCC(=C)S(C)=O + [H]	4.890

C=COCC(=C)[N+](=O)[O-]:

bond	radicals formed	enthalpy of homolysis (eV)
C-O	C=C[O] + [CH2]C(=C)[N+](=O)[O-]	2.237
C-N	C=[C]COC=C + O=[N+][O-]	3.058
C-H	C=CO[CH]C(=C)[N+](=O)[O-] + [H]	3.652
C-O	[CH]=C + C=C(C[O])[N+](=O)[O-]	4.384
C-C	[CH2]OC=C + C=[C][N+](=O)[O-]	4.581
C-H	C=[C]OCC(=C)[N+](=O)[O-] + [H]	4.810
C-H	[CH]=COCC(=C)[N+](=O)[O-] + [H]	4.905
C-H	[CH]=C(COC=C)[N+](=O)[O-] + [H]	4.999

C=COCC(=C)[SiH3]:

bond	radicals formed	enthalpy of homolysis (eV)
C-O	C=C[O] + [CH2]C(=C)[SiH3]	2.268
C-H	C=CO[CH]C(=C)[SiH3] + [H]	3.598
Si-H	C=COCC(=C)[SiH2] + [H]	3.935
C-C	[CH2]OC=C + C=[C][SiH3]	3.947
C-Si	C=[C]COC=C + [SiH3]	4.138
C-O	[CH]=C + C=C([SiH3])C[O]	4.379
C-H	[CH]=C([SiH3])COC=C + [H]	4.698
C-H	C=[C]OCC(=C)[SiH3] + [H]	4.777
C-H	[CH]=COCC(=C)[SiH3] + [H]	4.893

C#CCCB(C)C:

bond	radicals formed	enthalpy of homolysis (eV)
C-C	C#C[CH2] + [CH2]B(C)C	3.099
C-H	C#C[CH]CB(C)C + [H]	3.777
C-H	C#CC[CH]B(C)C + [H]	4.033
C-H	C#CCCB([CH2])C + [H]	4.173
C-B	C#CC[CH2] + C[B]C	4.434
C-B	C#CCC[B]C + [CH3]	4.507
C-C	[C]#C + [CH2]CB(C)C	5.275
C-H	[C]#CCCB(C)C + [H]	5.767

C=C(C)CB(C)C:

bond	radicals formed	enthalpy of homolysis (eV)
C-H	C=C(C)[CH]B(C)C + [H]	3.637
C-H	[CH2]C(=C)CB(C)C + [H]	3.832
C-B	[CH2]C(=C)C + C[B]C	3.864
C-C	C=[C]C + [CH2]B(C)C	3.993
C-H	[CH2]B(C)CC(=C)C + [H]	4.157
C-C	C=[C]CB(C)C + [CH3]	4.272
C-B	C=C(C)C[B]C + [CH3]	4.508
C-H	[CH]=C(C)CB(C)C + [H]	4.861

C=CCCB(C)C:

bond	radicals formed	enthalpy of homolysis (eV)
C-C	[CH2]C=C + [CH2]B(C)C	2.907
C-H	C=C[CH]CB(C)C + [H]	3.593
C-H	C=CC[CH]B(C)C + [H]	3.971
C-H	[CH2]B(C)CCC=C + [H]	4.171
C-C	[CH]=C + [CH2]CB(C)C	4.174
C-B	[CH2]CC=C + C[B]C	4.380
C-B	C=CCC[B]C + [CH3]	4.489
C-H	C=[C]CCB(C)C + [H]	4.664
C-H	[CH]=CCCB(C)C + [H]	4.813